**Acidities of CC(=O)OC(C)CCN (calculated, isolated molecules, 298.15 K, machine-learned potential, ±2 kJ/mol)**

{"ion_formed": "[CH2-]C(=O)OC(C)CCN", "atom": "C", "deprotonation_enthalpy_kj_per_mol": 1536}
{"ion_formed": "CC(=O)OC(C)CC[NH-]", "atom": "N", "deprotonation_enthalpy_kj_per_mol": 1641}